**Isomers of C11H16N4O3, calculated (gas phase, 298.15 K, machine-learned potential, ±0.012 eV)**

isomer: ΔH relative to the lowest isomer listed (eV)
- O/N=C(/[C@H](O)[C@@H]1N[C@@H]2CCC[C@@H]2O1)n1cccn1: 0.000
- O/N=C(/[C@H](O)[C@@H]1N[C@H]2CCC[C@H]2O1)n1cccn1: 0.038
- O/N=C(\[C@H](O)[C@H]1N[C@H]2CCC[C@H]2O1)n1cccn1: 0.048
- O/N=C(/[C@H](O)[C@H]1N[C@@H]2CCC[C@H]2O1)n1cccn1: 0.703